## Electron affinities of radicals, calculated (isolated molecules, 298.15 K, ±0.6 kcal/mol)

| radical | anion | electron affinity (kcal/mol) |
| --- | --- | --- |
| COc1c(OC(F)(F)F)cc(C(C)C)nc1[N]c1cnco1 | COc1c(OC(F)(F)F)cc(C(C)C)nc1[N-]c1cnco1 | 62.9 |
| COc1c([S])ccc(O)c1NC(C)=O | COc1c([S-])ccc(O)c1NC(C)=O | 56.0 |
| COc1c(S)ccc([O])c1NC(C)=O | COc1c(S)ccc([O-])c1NC(C)=O | 61.7 |
| COc1c(S)ccc(O)c1[N]C(C)=O | COc1c(S)ccc(O)c1[N-]C(C)=O | 71.8 |
| [CH2]C(=O)Nc1c(O)ccc(S)c1OC | [CH2-]C(=O)Nc1c(O)ccc(S)c1OC | 59.4 |
| COc1c([S])nn(C(F)F)c1NS(=O)(=O)c1ccccc1 | COc1c([S-])nn(C(F)F)c1NS(=O)(=O)c1ccccc1 | 68.2 |
| COc1c(S)nn(C(F)F)c1[N]S(=O)(=O)c1ccccc1 | COc1c(S)nn(C(F)F)c1[N-]S(=O)(=O)c1ccccc1 | 83.8 |